**Computed bonds broken and formed (isolated molecules, 298.15 K, bond dissociation enthalpies in kJ/mol, machine-learned potential, ±2 kJ/mol)**

CC(C)CC(O)=CCl + OO → CC(C)CO + OC(O)=CCl
Broken: C-C in CC(C)CC(O)=CCl 445.6, O-O in OO 209.5
Formed: C-O in CC(C)CO 394.9, C-O in OC(O)=CCl 477.2
ΔH = 655.1 - 872.1 = -217.0 kJ/mol

NCc1ccns1 + CCl → Cc1ccns1 + NCCl
Broken: C-C in NCc1ccns1 419.3, C-Cl in CCl 349.7
Formed: C-C in Cc1ccns1 452.1, C-Cl in NCCl 342.8
ΔH = 769.0 - 794.9 = -25.9 kJ/mol